Bonds broken and formed, computed (gas phase, 298.15 K, bond dissociation enthalpies in kJ/mol, ±2 kJ/mol):

CC(=O)Oc1oc(S)cc1C(F)(F)F + C (methane) -> CC (ethane) + O=COc1oc(S)cc1C(F)(F)F
Broken: C-C in CC(=O)Oc1oc(S)cc1C(F)(F)F 413, C-H in C (methane) 438
Formed: C-C in CC (ethane) 377, C-H in O=COc1oc(S)cc1C(F)(F)F 425
ΔH = 851 - 802 = 49 kJ/mol

CC(=O)c1oc(Br)cc1C(C)(C)C + Cl (hydrogen chloride) -> CC(=O)c1oc(Br)cc1C(C)(C)CCl + [H][H] (hydrogen)
Broken: C-H in CC(=O)c1oc(Br)cc1C(C)(C)C 428, Cl-H in Cl (hydrogen chloride) 431
Formed: C-Cl in CC(=O)c1oc(Br)cc1C(C)(C)CCl 362, H-H in [H][H] (hydrogen) 435
ΔH = 859 - 797 = 62 kJ/mol